## Enthalpies of homolysis, computed (gas phase, 298.15 K, some bonds left out, machine-learned potential, ±0.5 kcal/mol)

### CC(=O)c1ccc(CN)nc1

{"bond": "C-N", "radicals_formed": "[CH2]c1ccc(C(C)=O)cn1 + amino radical ([NH2])", "enthalpy_of_homolysis_kcal_per_mol": 74.2}
{"bond": "C-H", "radicals_formed": "CC(=O)c1ccc([CH]N)nc1 + hydrogen atom ([H])", "enthalpy_of_homolysis_kcal_per_mol": 74.3}
{"bond": "C-C", "radicals_formed": "methyl radical ([CH3]) + NCc1ccc([C]=O)cn1", "enthalpy_of_homolysis_kcal_per_mol": 85.4}
{"bond": "C-C", "radicals_formed": "CC(=O)c1cc[c]nc1 + [CH2]N", "enthalpy_of_homolysis_kcal_per_mol": 92.8}
{"bond": "C-H", "radicals_formed": "[CH2]C(=O)c1ccc(CN)nc1 + hydrogen atom ([H])", "enthalpy_of_homolysis_kcal_per_mol": 96.7}
{"bond": "C-C", "radicals_formed": "acetyl radical (C[C]=O) + NCc1cc[c]cn1", "enthalpy_of_homolysis_kcal_per_mol": 98.5}
{"bond": "N-H", "radicals_formed": "CC(=O)c1ccc(C[NH])nc1 + hydrogen atom ([H])", "enthalpy_of_homolysis_kcal_per_mol": 99.6}
{"bond": "C-H", "radicals_formed": "CC(=O)c1[c]nc(CN)cc1 + hydrogen atom ([H])", "enthalpy_of_homolysis_kcal_per_mol": 106.0}
{"bond": "C-H", "radicals_formed": "CC(=O)c1[c]cc(CN)nc1 + hydrogen atom ([H])", "enthalpy_of_homolysis_kcal_per_mol": 111.4}
{"bond": "C-H", "radicals_formed": "CC(=O)c1c[c]c(CN)nc1 + hydrogen atom ([H])", "enthalpy_of_homolysis_kcal_per_mol": 112.9}

### C=CCC(=O)C=CC(O)SC

{"bond": "C-S", "radicals_formed": "C=CCC(=O)C=C[CH]O + C[S]", "enthalpy_of_homolysis_kcal_per_mol": 52.6}
{"bond": "C-C", "radicals_formed": "allyl radical ([CH2]C=C) + CSC(O)C=C[C]=O", "enthalpy_of_homolysis_kcal_per_mol": 68.6}
{"bond": "C-O", "radicals_formed": "C=CCC(=O)C=C[CH]SC + hydroxyl radical ([OH])", "enthalpy_of_homolysis_kcal_per_mol": 75.2}
{"bond": "C-S", "radicals_formed": "C=CCC(=O)C=CC(O)[S] + methyl radical ([CH3])", "enthalpy_of_homolysis_kcal_per_mol": 75.9}
{"bond": "C-H", "radicals_formed": "C=CCC(=O)C=C[C](O)SC + hydrogen atom ([H])", "enthalpy_of_homolysis_kcal_per_mol": 76.6}
{"bond": "C-H", "radicals_formed": "C=C[CH]C(=O)C=CC(O)SC + hydrogen atom ([H])", "enthalpy_of_homolysis_kcal_per_mol": 80.4}
{"bond": "C-C", "radicals_formed": "vinyl radical ([CH]=C) + [CH2]C(=O)C=CC(O)SC", "enthalpy_of_homolysis_kcal_per_mol": 93.7}
{"bond": "C-C", "radicals_formed": "[CH]=CC(=O)CC=C + CS[CH]O", "enthalpy_of_homolysis_kcal_per_mol": 95.7}
{"bond": "C-H", "radicals_formed": "[CH2]SC(O)C=CC(=O)CC=C + hydrogen atom ([H])", "enthalpy_of_homolysis_kcal_per_mol": 95.9}
{"bond": "C-C", "radicals_formed": "C=CC[C]=O + [CH]=CC(O)SC", "enthalpy_of_homolysis_kcal_per_mol": 97.1}
{"bond": "O-H", "radicals_formed": "C=CCC(=O)C=CC([O])SC + hydrogen atom ([H])", "enthalpy_of_homolysis_kcal_per_mol": 103.3}
{"bond": "C-H", "radicals_formed": "C=CCC(=O)C=[C]C(O)SC + hydrogen atom ([H])", "enthalpy_of_homolysis_kcal_per_mol": 107.4}
{"bond": "C-H", "radicals_formed": "C=[C]CC(=O)C=CC(O)SC + hydrogen atom ([H])", "enthalpy_of_homolysis_kcal_per_mol": 108.5}
{"bond": "C-H", "radicals_formed": "C=CCC(=O)[C]=CC(O)SC + hydrogen atom ([H])", "enthalpy_of_homolysis_kcal_per_mol": 109.0}
{"bond": "C-H", "radicals_formed": "[CH]=CCC(=O)C=CC(O)SC + hydrogen atom ([H])", "enthalpy_of_homolysis_kcal_per_mol": 111.3}

### C=CCC(=O)CC

{"bond": "C-C", "radicals_formed": "allyl radical ([CH2]C=C) + CC[C]=O", "enthalpy_of_homolysis_kcal_per_mol": 68.6}
{"bond": "C-H", "radicals_formed": "C=C[CH]C(=O)CC + hydrogen atom ([H])", "enthalpy_of_homolysis_kcal_per_mol": 80.5}
{"bond": "C-C", "radicals_formed": "C=CC[C]=O + ethyl radical ([CH2]C)", "enthalpy_of_homolysis_kcal_per_mol": 83.6}
{"bond": "C-C", "radicals_formed": "[CH2]C(=O)CC=C + methyl radical ([CH3])", "enthalpy_of_homolysis_kcal_per_mol": 84.5}
{"bond": "C-H", "radicals_formed": "C=CCC(=O)[CH]C + hydrogen atom ([H])", "enthalpy_of_homolysis_kcal_per_mol": 91.2}
{"bond": "C-C", "radicals_formed": "vinyl radical ([CH]=C) + [CH2]C(=O)CC", "enthalpy_of_homolysis_kcal_per_mol": 94.3}
{"bond": "C-H", "radicals_formed": "[CH2]CC(=O)CC=C + hydrogen atom ([H])", "enthalpy_of_homolysis_kcal_per_mol": 101.6}
{"bond": "C-H", "radicals_formed": "C=[C]CC(=O)CC + hydrogen atom ([H])", "enthalpy_of_homolysis_kcal_per_mol": 108.0}
{"bond": "C-H", "radicals_formed": "[CH]=CCC(=O)CC + hydrogen atom ([H])", "enthalpy_of_homolysis_kcal_per_mol": 111.0}

### O=C(C=C[N+](=O)[O-])Cc1cccs1

{"bond": "C-C", "radicals_formed": "O=[C]C=C[N+](=O)[O-] + [CH2]c1cccs1", "enthalpy_of_homolysis_kcal_per_mol": 61.5}
{"bond": "C-N", "radicals_formed": "[CH]=CC(=O)Cc1cccs1 + O=[N+][O-]", "enthalpy_of_homolysis_kcal_per_mol": 68.4}
{"bond": "C-H", "radicals_formed": "O=C([CH]c1cccs1)C=C[N+](=O)[O-] + hydrogen atom ([H])", "enthalpy_of_homolysis_kcal_per_mol": 79.7}
{"bond": "C-C", "radicals_formed": "O=[C]Cc1cccs1 + [CH]=C[N+](=O)[O-]", "enthalpy_of_homolysis_kcal_per_mol": 96.7}
{"bond": "C-C", "radicals_formed": "[CH2]C(=O)C=C[N+](=O)[O-] + [c]1cccs1", "enthalpy_of_homolysis_kcal_per_mol": 100.7}
{"bond": "C-H", "radicals_formed": "O=C([C]=C[N+](=O)[O-])Cc1cccs1 + hydrogen atom ([H])", "enthalpy_of_homolysis_kcal_per_mol": 109.6}
{"bond": "C-H", "radicals_formed": "O=C(C=C[N+](=O)[O-])Cc1[c]ccs1 + hydrogen atom ([H])", "enthalpy_of_homolysis_kcal_per_mol": 115.6}
{"bond": "C-H", "radicals_formed": "O=C(C=C[N+](=O)[O-])Cc1c[c]cs1 + hydrogen atom ([H])", "enthalpy_of_homolysis_kcal_per_mol": 115.8}
{"bond": "C-H", "radicals_formed": "O=C(C=C[N+](=O)[O-])Cc1cc[c]s1 + hydrogen atom ([H])", "enthalpy_of_homolysis_kcal_per_mol": 117.9}

### C=CC=CC#CC

{"bond": "C-H", "radicals_formed": "[CH2]C#CC=CC=C + hydrogen atom ([H])", "enthalpy_of_homolysis_kcal_per_mol": 86.0}
{"bond": "C-H", "radicals_formed": "C=[C]C=CC#CC + hydrogen atom ([H])", "enthalpy_of_homolysis_kcal_per_mol": 97.4}
{"bond": "C-H", "radicals_formed": "C=CC=[C]C#CC + hydrogen atom ([H])", "enthalpy_of_homolysis_kcal_per_mol": 101.6}
{"bond": "C-H", "radicals_formed": "C=C[C]=CC#CC + hydrogen atom ([H])", "enthalpy_of_homolysis_kcal_per_mol": 104.9}
{"bond": "C-H", "radicals_formed": "[CH]=CC=CC#CC + hydrogen atom ([H])", "enthalpy_of_homolysis_kcal_per_mol": 111.6}
{"bond": "C-C", "radicals_formed": "vinyl radical ([CH]=C) + [CH]=CC#CC", "enthalpy_of_homolysis_kcal_per_mol": 118.8}
{"bond": "C-C", "radicals_formed": "[C]#CC=CC=C + methyl radical ([CH3])", "enthalpy_of_homolysis_kcal_per_mol": 121.0}
{"bond": "C-C", "radicals_formed": "[CH]=CC=C + [C]#CC", "enthalpy_of_homolysis_kcal_per_mol": 139.4}

### C=CCCC(=NCC(C)C)OC

{"bond": "C-C", "radicals_formed": "allyl radical ([CH2]C=C) + [CH2]C(=NCC(C)C)OC", "enthalpy_of_homolysis_kcal_per_mol": 68.1}
{"bond": "C-O", "radicals_formed": "C=CCCC([O])=NCC(C)C + methyl radical ([CH3])", "enthalpy_of_homolysis_kcal_per_mol": 70.7}
{"bond": "C-C", "radicals_formed": "[CH2]N=C(CCC=C)OC + isopropyl radical (C[CH]C)", "enthalpy_of_homolysis_kcal_per_mol": 78.0}
{"bond": "C-N", "radicals_formed": "C=CCCC(=[N])OC + [CH2]C(C)C", "enthalpy_of_homolysis_kcal_per_mol": 80.7}
{"bond": "C-H", "radicals_formed": "C=C[CH]CC(=NCC(C)C)OC + hydrogen atom ([H])", "enthalpy_of_homolysis_kcal_per_mol": 85.5}
{"bond": "C-H", "radicals_formed": "C=CCCC(=N[CH]C(C)C)OC + hydrogen atom ([H])", "enthalpy_of_homolysis_kcal_per_mol": 88.5}
{"bond": "C-C", "radicals_formed": "C=CCCC(=NC[CH]C)OC + methyl radical ([CH3])", "enthalpy_of_homolysis_kcal_per_mol": 89.9}
{"bond": "C-H", "radicals_formed": "C=CC[CH]C(=NCC(C)C)OC + hydrogen atom ([H])", "enthalpy_of_homolysis_kcal_per_mol": 93.2}
{"bond": "C-C", "radicals_formed": "[CH2]CC=C + CO[C]=NCC(C)C", "enthalpy_of_homolysis_kcal_per_mol": 94.2}
{"bond": "C-O", "radicals_formed": "C=CCC[C]=NCC(C)C + methoxy radical (C[O])", "enthalpy_of_homolysis_kcal_per_mol": 95.6}
{"bond": "C-H", "radicals_formed": "C=CCCC(=NC[C](C)C)OC + hydrogen atom ([H])", "enthalpy_of_homolysis_kcal_per_mol": 98.2}
{"bond": "C-H", "radicals_formed": "[CH2]OC(CCC=C)=NCC(C)C + hydrogen atom ([H])", "enthalpy_of_homolysis_kcal_per_mol": 98.5}
{"bond": "C-C", "radicals_formed": "vinyl radical ([CH]=C) + [CH2]CC(=NCC(C)C)OC", "enthalpy_of_homolysis_kcal_per_mol": 101.1}
{"bond": "C-H", "radicals_formed": "[CH2]C(C)CN=C(CCC=C)OC + hydrogen atom ([H])", "enthalpy_of_homolysis_kcal_per_mol": 101.7}
{"bond": "C-H", "radicals_formed": "C=[C]CCC(=NCC(C)C)OC + hydrogen atom ([H])", "enthalpy_of_homolysis_kcal_per_mol": 107.7}
{"bond": "C-H", "radicals_formed": "[CH]=CCCC(=NCC(C)C)OC + hydrogen atom ([H])", "enthalpy_of_homolysis_kcal_per_mol": 111.2}